Conformers (calculated, isolated molecules, atoms numbered as in the SMILES, hydrogens last, machine-learned potential, ±0.4 kJ/mol)

CC(=O)N/C(O)=C\C(=O)CN

| conformer | shape | relative energy (kJ/mol) |
| --- | --- | --- |
| 1 | C1-C2-N4-C5 -179°; C2-N4-C5-O6 0°; N4-C5-O6-H16 0°; C5-C7-C8-O9 0°; C7-C8-C10-N11 179°; hydrogen bond N4-H···O9 1.76 Å; hydrogen bond O6-H···O3 1.67 Å | 0.00 |
| 2 | C1-C2-N4-C5 178°; C2-N4-C5-O6 1°; N4-C5-O6-H16 0°; C5-C7-C8-O9 0°; C7-C8-C10-N11 -179°; hydrogen bond N4-H···O9 1.76 Å; hydrogen bond O6-H···O3 1.67 Å | 0.01 |
| 3 | C1-C2-N4-C5 -178°; C2-N4-C5-O6 0°; N4-C5-O6-H16 0°; C5-C7-C8-O9 0°; C7-C8-C10-N11 -176°; hydrogen bond N4-H···O9 1.76 Å; hydrogen bond O6-H···O3 1.67 Å | 0.02 |
| 4 | C1-C2-N4-C5 180°; C2-N4-C5-O6 1°; N4-C5-O6-H16 0°; C5-C7-C8-O9 0°; C7-C8-C10-N11 -180°; hydrogen bond N4-H···O9 1.76 Å; hydrogen bond O6-H···O3 1.68 Å | 0.25 |
| 5 | C1-C2-N4-C5 180°; C2-N4-C5-O6 0°; N4-C5-O6-H16 0°; C5-C7-C8-O9 0°; C7-C8-C10-N11 164°; hydrogen bond N4-H···O9 1.76 Å; hydrogen bond O6-H···O3 1.67 Å | 3.37 |

O=C(/C=C/c1ccco1)OCF

| conformer | shape | relative energy (kJ/mol) |
| --- | --- | --- |
| 1 | O1-C2-C3-C4 0°; C3-C4-C5-C6 179°; O1-C2-O10-C11 3°; C2-O10-C11-F12 85° | 0.00 |
| 2 | O1-C2-C3-C4 180°; C3-C4-C5-C6 179°; O1-C2-O10-C11 3°; C2-O10-C11-F12 84° | 2.42 |
| 3 | O1-C2-C3-C4 0°; C3-C4-C5-C6 -180°; O1-C2-O10-C11 0°; C2-O10-C11-F12 180° | 6.19 |
| 4 | O1-C2-C3-C4 2°; C3-C4-C5-C6 2°; O1-C2-O10-C11 4°; C2-O10-C11-F12 86° | 6.37 |
| 5 | O1-C2-C3-C4 -179°; C3-C4-C5-C6 -180°; O1-C2-O10-C11 0°; C2-O10-C11-F12 179° | 8.11 |